Isomers of C8H8N2O4 (calculated, gas phase, 298.15 K, ±0.6 kcal/mol)

isomer: ΔH relative to the lowest isomer listed (kcal/mol)
COC(=O)c1nccc(OC(C)=O)n1: 17.8
COC(=O)c1ccnc(OC(C)=O)n1: 14.0
COC(=O)c1nccc(CC(=O)O)n1: 9.6
CC(=O)Oc1ccnc(OC(C)=O)n1: 7.2
COC(=O)c1ccnc(CC(=O)O)n1: 6.5
CC(=O)Oc1ccnc(CC(=O)O)n1: 0.0